# Conformers (computed, gas phase, atoms numbered as in the SMILES, hydrogens last, ±0.1 kcal/mol)

## COC(=O)c1cccc2cc(OC(C)=O)[nH]c12

| conformer | shape | relative energy (kcal/mol) |
| --- | --- | --- |
| 1 | C1-O2-C3-O4 0°; O2-C3-C5-C6 0°; C10-C11-O12-C13 -2°; C11-O12-C13-C14 -180°; hydrogen bond N16-H···O4 2.17 Å | 0.00 |
| 2 | C1-O2-C3-O4 0°; O2-C3-C5-C6 1°; C10-C11-O12-C13 -174°; C11-O12-C13-C14 -179°; hydrogen bond N16-H···O4 2.20 Å; hydrogen bond N16-H···O15 2.10 Å | 0.35 |
| 3 | C1-O2-C3-O4 0°; O2-C3-C5-C6 0°; C10-C11-O12-C13 3°; C11-O12-C13-C14 180°; hydrogen bond N16-H···O4 2.17 Å | 0.42 |
| 4 | C1-O2-C3-O4 0°; O2-C3-C5-C6 -179°; C10-C11-O12-C13 179°; C11-O12-C13-C14 180°; hydrogen bond N16-H···O15 2.06 Å | 1.28 |

## N=C(O)CCO

| conformer | shape | relative energy (kcal/mol) |
| --- | --- | --- |
| 1 | N1-C2-O3-H8 0°; N1-C2-C4-C5 -129°; C2-C4-C5-O6 -75°; C4-C5-O6-H13 56° | 0.00 |
| 2 | N1-C2-O3-H8 -1°; N1-C2-C4-C5 -95°; C2-C4-C5-O6 64°; C4-C5-O6-H13 -63° | 0.17 |
| 3 | N1-C2-O3-H8 -172°; N1-C2-C4-C5 131°; C2-C4-C5-O6 67°; C4-C5-O6-H13 -171°; hydrogen bond O3-H···O6 1.86 Å | 0.42 |
| 4 | N1-C2-O3-H8 -2°; N1-C2-C4-C5 -15°; C2-C4-C5-O6 62°; C4-C5-O6-H13 61°; hydrogen bond N1-H···O6 2.25 Å | 0.80 |
| 5 | N1-C2-O3-H8 0°; N1-C2-C4-C5 120°; C2-C4-C5-O6 -178°; C4-C5-O6-H13 -179° | 1.38 |

## CCc1cccc(CCS)c1

| conformer | shape | relative energy (kcal/mol) |
| --- | --- | --- |
| 1 | C1-C2-C3-C4 -90°; C6-C7-C8-C9 -74°; C7-C8-C9-S10 -67°; C8-C9-S10-H24 61° | 0.00 |
| 2 | C1-C2-C3-C4 -88°; C6-C7-C8-C9 104°; C7-C8-C9-S10 -66°; C8-C9-S10-H24 60° | 0.04 |
| 3 | C1-C2-C3-C4 -91°; C6-C7-C8-C9 -90°; C7-C8-C9-S10 -178°; C8-C9-S10-H24 -63° | 0.64 |
| 4 | C1-C2-C3-C4 -88°; C6-C7-C8-C9 89°; C7-C8-C9-S10 179°; C8-C9-S10-H24 63° | 0.65 |
| 5 | C1-C2-C3-C4 89°; C6-C7-C8-C9 -88°; C7-C8-C9-S10 178°; C8-C9-S10-H24 63° | 0.65 |

## CO/C(CN)=N/C[N+](=O)[O-]

| conformer | shape | relative energy (kcal/mol) |
| --- | --- | --- |
| 1 | C1-O2-C3-C4 177°; O2-C3-C4-N5 -63°; C3-C4-N5-H16 57°; C3-N6-C7-N8 -81°; N6-C7-N8-O9 -150° | 0.00 |
| 2 | C1-O2-C3-C4 -178°; O2-C3-C4-N5 -115°; C3-C4-N5-H16 -175°; C3-N6-C7-N8 89°; N6-C7-N8-O9 149° | 0.76 |
| 3 | C1-O2-C3-C4 179°; O2-C3-C4-N5 48°; C3-C4-N5-H16 -55°; C3-N6-C7-N8 -78°; N6-C7-N8-O9 31° | 0.99 |